# Geometry and vibrations of CCC(C)(C)[C@H]1[C@H](CCO)C[C@H](O)[C@H]1S(C)(=O)=O, C13H26O4S (computed, gas phase, Å, at the energy minimum)

Harmonic vibrations (cm^-1): 39, 72, 74, 98, 131, 153, 169, 174, 178, 191, 215, 218, 230, 236, 255, 269, 277, 310, 320, 330, 335, 348, 356, 361, 376, 391, 428, 455, 462, 506, 530, 544, 568, 579, 649, 704, 765, 781, 784, 804, 812, 846, 885, 898, 935, 953, 960, 965, 975, 980, 1011, 1023, 1029, 1043, 1054, 1065, 1078, 1086, 1115, 1129, 1144, 1167, 1178, 1195, 1216, 1220, 1240, 1249, 1262, 1274, 1302, 1307, 1325, 1332, 1342, 1347, 1354, 1357, 1368, 1379, 1388, 1390, 1407, 1409, 1420, 1430, 1459, 1462, 1468, 1483, 1487, 1493, 1497, 1500, 1504, 1508, 1515, 1521, 1531, 1537, 3024, 3026, 3030, 3033, 3034, 3038, 3042, 3064, 3073, 3083, 3086, 3089, 3091, 3092, 3097, 3100, 3100, 3104, 3124, 3138, 3146, 3162, 3165, 3187, 3686, 3844
Zero-point energy: 244.6 kcal/mol
Entropy at 298.15 K (vibrations below 60 cm^-1 counted as 60): 585.4 J/(mol K)
Rotational constants (GHz): 0.514, 0.348, 0.264

44
CCC(C)(C)[C@H]1[C@H](CCO)C[C@H](O)[C@H]1S(C)(=O)=O
C 1.6991 2.1288 -1.8516
C 0.3999 2.3416 -1.0792
C -0.5723 1.1407 -1.0264
C -0.7394 0.6275 -2.4609
C -1.9108 1.6742 -0.5138
C 0.0049 0.0211 -0.1201
C -0.0614 0.1863 1.4236
C 0.8840 1.2033 2.0752
C 2.3302 1.2092 1.6224
O 2.9048 -0.0965 1.7757
C 0.1430 -1.2438 1.9925
C 0.3301 -2.1652 0.7915
O 1.6856 -2.2947 0.4038
C -0.4449 -1.4517 -0.3381
S -2.2011 -1.8268 -0.2201
C -2.2531 -3.5986 -0.2770
O -2.7017 -1.4109 1.0616
O -2.8787 -1.3822 -1.4064
H 1.5135 2.0410 -2.9203
H 2.2298 1.2273 -1.5424
H 2.3718 2.9736 -1.7033
H -0.1429 3.1648 -1.5514
H 0.6195 2.6797 -0.0667
H -1.5668 -0.0704 -2.5405
H 0.1675 0.1351 -2.8162
H -0.9402 1.4697 -3.1264
H -1.7870 2.2039 0.4324
H -2.6487 0.8886 -0.3723
H -2.3161 2.3835 -1.2372
H 1.0633 -0.0586 -0.3909
H -1.0746 0.4914 1.6819
H 0.5078 2.2174 1.9267
H 0.8590 1.0286 3.1533
H 2.8864 1.9245 2.2318
H 2.4097 1.5197 0.5808
H 3.8462 -0.0297 1.6048
H 1.0050 -1.3136 2.6521
H -0.7391 -1.5446 2.5521
H -0.0335 -3.1731 0.9793
H 2.1820 -1.5837 0.8317
H -0.1513 -1.8326 -1.3166
H -1.9125 -4.0245 0.6600
H -1.6626 -3.9534 -1.1179
H -3.3043 -3.8269 -0.4374